Computed deprotonation enthalpies (isolated molecules, 298.15 K, machine-learned potential, ±0.5 kcal/mol):

**C=CCN(C)C(=O)Cc1ccc([N+](=O)[O-])cc1**

ion formed: atom | deprotonation enthalpy (kcal/mol)
- C=CCN(C)C(=O)[CH-]c1ccc([N+](=O)[O-])cc1: C | 338.9

**NCCNC(=O)C(N)S**

- NCCNC(=O)C(N)[S-]: S | 336.2
- NCC[N-]C(=O)C(N)S: N | 351.1
- NCCNC(=O)[C-](N)S: C | 364.1

**NC(=O)N1CCC(N)CC1=O**

- NC(=O)N1CCC(N)[CH-]C1=O: C | 355.4
- [NH-]C(=O)N1CCC(N)CC1=O: N | 361.1
- [NH-]C1CCN(C(N)=O)C(=O)C1: N | 380.0

**CC(=O)COCN**

- [CH2-]C(=O)COCN: C | 358.2
- CC(=O)[CH-]OCN: C | 358.7

**NCc1nc(CO)co1**

- NCc1nc(C[O-])co1: O | 369.0
- [NH-]Cc1nc(CO)co1: N | 385.5

**C=CC(CC=O)CC1CC1**

- C=CC([CH-]C=O)CC1CC1: C | 359.9